Relaxed molecules: calculated positions (Å); atoms in the order of the SMILES, hydrogens last

{"atoms": ["C", "C", "O", "O", "C", "C", "O", "O", "C", "S", "H", "H", "H", "H", "H", "H", "H", "H"],
 "positions": [[-1.291, 1.312, -2.828], [-1.136, 0.278, -1.759], [-0.756, -0.852, -1.913], [-1.474, 0.78, -0.547], [-1.227, -0.103, 0.528], [0.257, -0.236, 0.785], [1.114, 0.428, 0.268], [0.476, -1.19, 1.702], [1.849, -1.368, 2.064], [2.479, -0.11, 3.183], [-1.231, 0.839, -3.801], [-0.484, 2.036, -2.722], [-2.234, 1.84, -2.712], [-1.696, 0.338, 1.404], [-1.648, -1.089, 0.343], [2.456, -1.409, 1.167], [1.883, -2.311, 2.597], [2.664, 0.82, 2.24]]}

Bonds of each atom but hydrogen, with their lengths:
C1: C2 1.495, H11 1.084, H12 1.089, H13 1.087
C2: C1 1.495, O3 1.202, O4 1.355
O3: C2 1.202
O4: C2 1.355, C5 1.413
C5: O4 1.413, C6 1.512, H14 1.087, H15 1.088
C6: C5 1.512, O7 1.201, O8 1.341
O7: C6 1.201
O8: C6 1.341, C9 1.431
C9: O8 1.431, S10 1.798, H16 1.084, H17 1.084
S10: C9 1.798, H18 1.337

Double bonds: C2=O3, C6=O7

SMILES: CC(=O)OCC(=O)OCS

---

{"atoms": ["C", "C", "C", "C", "C", "C", "O", "C", "C", "C", "C", "C", "O", "O", "H", "H", "H", "H", "H", "H", "H", "H", "H", "H", "H", "H", "H", "H", "H", "H"],
 "positions": [[3.099, 1.888, 1.3], [2.019, 1.387, 0.704], [1.831, 1.328, -0.787], [0.624, 2.118, -1.207], [-0.457, 1.669, -1.854], [-0.708, 0.266, -2.316], [-1.693, -0.376, -1.507], [-1.169, -0.792, -0.254], [-0.346, -2.038, -0.413], [0.848, -2.227, 0.146], [-2.364, -1.03, 0.653], [-1.951, -1.124, 2.095], [-0.96, -0.636, 2.574], [-2.849, -1.807, 2.832], [3.925, 2.286, 0.724], [3.185, 1.912, 2.377], [1.206, 1.002, 1.312], [2.722, 1.735, -1.27], [1.735, 0.288, -1.103], [0.642, 3.164, -0.92], [-1.263, 2.367, -2.046], [-1.122, 0.272, -3.322], [0.208, -0.33, -2.334], [-0.56, 0.003, 0.182], [-0.805, -2.817, -1.014], [1.382, -3.158, 0.024], [1.309, -1.461, 0.756], [-3.049, -0.185, 0.564], [-2.913, -1.925, 0.366], [-2.525, -1.781, 3.741]]}

Bonds of each atom but hydrogen, with their lengths:
C1: C2 1.331, H15 1.083, H16 1.081
C2: C1 1.331, C3 1.504, H17 1.086
C3: C2 1.504, C4 1.502, H18 1.092, H19 1.091
C4: C3 1.502, C5 1.337, H20 1.085
C5: C4 1.337, C6 1.498, H21 1.083
C6: C5 1.498, O7 1.427, H22 1.088, H23 1.093
O7: C6 1.427, C8 1.420
C8: O7 1.420, C9 1.502, C11 1.519, H24 1.092
C9: C8 1.502, C10 1.332, H25 1.086
C10: C9 1.332, H26 1.080, H27 1.082
C11: C8 1.519, C12 1.503, H28 1.091, H29 1.088
C12: C11 1.503, O13 1.204, O14 1.348
O13: C12 1.204
O14: C12 1.348, H30 0.965

Double bonds: C1=C2, C4=C5, C9=C10, C12=O13

C8 [C@H]: H24, C9, C11 anticlockwise seen from O7
C4=C5 Z: C3 and C6 on the same side

SMILES: C=CC/C=C\CO[C@H](C=C)CC(=O)O

---

{"atoms": ["C", "S", "O", "C", "C", "N", "C", "C", "F", "H", "H", "H", "H", "H", "H", "H", "H", "H", "H", "H", "H"],
 "positions": [[1.665, -0.588, 1.703], [1.817, 0.869, 0.668], [1.532, 2.034, 1.546], [0.34, 0.663, -0.39], [0.529, -0.456, -1.417], [0.155, -1.768, -0.894], [-0.929, 0.613, 0.447], [-2.18, 0.909, -0.339], [-2.421, -0.113, -1.263], [0.79, -0.468, 2.339], [2.563, -0.62, 2.315], [1.571, -1.471, 1.076], [0.367, 1.617, -0.926], [-0.031, -0.184, -2.315], [1.585, -0.489, -1.7], [-0.853, -1.859, -0.915], [0.518, -2.49, -1.5], [-1.034, -0.36, 0.925], [-0.84, 1.365, 1.236], [-2.094, 1.837, -0.906], [-3.051, 0.962, 0.31]]}

Bonds of each atom but hydrogen, with their lengths:
C1: S2 1.794, H10 1.088, H11 1.087, H12 1.087
S2: C1 1.794, O3 1.486, C4 1.828
O3: S2 1.486
C4: S2 1.828, C5 1.531, C7 1.521, H13 1.095
C5: C4 1.531, N6 1.461, H14 1.093, H15 1.094
N6: C5 1.461, H16 1.012, H17 1.010
C7: C4 1.521, C8 1.507, H18 1.089, H19 1.094
C8: C7 1.507, F9 1.399, H20 1.091, H21 1.087
F9: C8 1.399

Double bond: S2=O3

C4 [C@@H]: H13, C5, C7 clockwise seen from S2

SMILES: C[S@](=O)[C@@H](CN)CCF